**Calculated electron affinities of radicals (gas phase, 298.15 K, ±2 kJ/mol)**

| radical | anion | electron affinity (kJ/mol) |
| --- | --- | --- |
| [O]CN=CCC(F)(F)F | [O-]CN=CCC(F)(F)F | 247 |